# Reaction thermochemistry (computed, isolated molecules, 298.15 K, from a machine-learned potential, ±0.8 kcal/mol)

{"reaction": "CS(=O)(=O)c1cc(F)nc([N+](=O)[O-])n1 + 3 [H][H] ⇌ CS(=O)(=O)c1cc(F)nc(N)n1 + 2 O", "reaction_enthalpy_kcal_per_mol": -131.3}
{"reaction": "CS(=O)(=O)c1cc(F)nc([N+](=O)[O-])n1 + ClCl ⇌ O=[N+]([O-])c1nc(F)cc(S(=O)(=O)CCl)n1 + Cl", "reaction_enthalpy_kcal_per_mol": -22.6}
{"reaction": "CS(=O)(=O)c1cc(F)nc([N+](=O)[O-])n1 + O[N+](=O)[O-] ⇌ CS(=O)(=O)c1nc([N+](=O)[O-])nc(F)c1[N+](=O)[O-] + O", "reaction_enthalpy_kcal_per_mol": -11.7}
{"reaction": "CS(=O)(=O)c1cc(F)nc([N+](=O)[O-])n1 + ClCl ⇌ CS(=O)(=O)c1nc([N+](=O)[O-])nc(F)c1Cl + Cl", "reaction_enthalpy_kcal_per_mol": -21.6}
{"reaction": "CSc1cc(Br)nc(Cl)n1 + ClCl ⇌ ClCSc1cc(Br)nc(Cl)n1 + Cl", "reaction_enthalpy_kcal_per_mol": -24.7}
{"reaction": "CSc1cc(Br)nc(Cl)n1 + OO ⇌ CS(=O)c1cc(Br)nc(Cl)n1 + O", "reaction_enthalpy_kcal_per_mol": -45.6}
{"reaction": "CSc1cc(Br)nc(Cl)n1 + ClCl ⇌ CSc1nc(Cl)nc(Br)c1Cl + Cl", "reaction_enthalpy_kcal_per_mol": -25.8}
{"reaction": "CSc1cc(Br)nc(Cl)n1 + O[N+](=O)[O-] ⇌ CSc1nc(Cl)nc(Br)c1[N+](=O)[O-] + O", "reaction_enthalpy_kcal_per_mol": -17.9}
{"reaction": "CSc1cc(Br)nc(Cl)n1 + Cl ⇌ CSc1cc(Cl)nc(Cl)n1 + Br", "reaction_enthalpy_kcal_per_mol": 0.5}
{"reaction": "CSc1cc(C#N)nc(CN)n1 + ClCl ⇌ N#Cc1cc(SCCl)nc(CN)n1 + Cl", "reaction_enthalpy_kcal_per_mol": -24.7}
{"reaction": "CSc1cc(C#N)nc(CN)n1 + OO ⇌ CS(=O)c1cc(C#N)nc(CN)n1 + O", "reaction_enthalpy_kcal_per_mol": -45.2}
{"reaction": "CSc1cc(C#N)nc(CN)n1 + O ⇌ CSc1cc(C(N)=O)nc(CN)n1", "reaction_enthalpy_kcal_per_mol": -24.8}
{"reaction": "CSc1cc(C#N)nc(CN)n1 + ClCl ⇌ CSc1nc(CN)nc(C#N)c1Cl + Cl", "reaction_enthalpy_kcal_per_mol": -26.2}
{"reaction": "CSc1cc(C#N)nc(CN)n1 + ClCl ⇌ CSc1cc(C#N)nc(C(N)Cl)n1 + Cl", "reaction_enthalpy_kcal_per_mol": -33.2}
{"reaction": "CSc1cc(C#N)nc(CN)n1 + C ⇌ CN + CSc1cc(C#N)nc(C)n1", "reaction_enthalpy_kcal_per_mol": 4.3}
{"reaction": "CSc1cc(C#N)nc(CN)n1 + O[N+](=O)[O-] ⇌ CSc1nc(CN)nc(C#N)c1[N+](=O)[O-] + O", "reaction_enthalpy_kcal_per_mol": -18.6}
{"reaction": "CSc1cc(C#N)ncn1 + O[N+](=O)[O-] ⇌ CSc1ncnc(C#N)c1[N+](=O)[O-] + O", "reaction_enthalpy_kcal_per_mol": -16.9}
{"reaction": "CSc1cc(C#N)ncn1 + O[N+](=O)[O-] ⇌ CSc1cc(C#N)nc([N+](=O)[O-])n1 + O", "reaction_enthalpy_kcal_per_mol": -23.2}
{"reaction": "CSc1cc(C#N)ncn1 + O ⇌ CSc1cc(C(N)=O)ncn1", "reaction_enthalpy_kcal_per_mol": -25.5}
{"reaction": "CSc1cc(C#N)ncn1 + C ⇌ C#N + CSc1cc(C)ncn1", "reaction_enthalpy_kcal_per_mol": 1.7}
{"reaction": "CSc1cc(C#N)ncn1 + OO ⇌ CS(=O)c1cc(C#N)ncn1 + O", "reaction_enthalpy_kcal_per_mol": -45.3}
{"reaction": "CSc1cc(C#N)ncn1 + ClCl ⇌ CSc1ncnc(C#N)c1Cl + Cl", "reaction_enthalpy_kcal_per_mol": -26.3}
{"reaction": "CSc1cc(C#N)ncn1 + ClCl ⇌ CSc1cc(C#N)nc(Cl)n1 + Cl", "reaction_enthalpy_kcal_per_mol": -29.1}
{"reaction": "CSc1cc(C#N)ncn1 + ClCl ⇌ N#Cc1cc(SCCl)ncn1 + Cl", "reaction_enthalpy_kcal_per_mol": -24.6}
{"reaction": "CSc1cc(C(C)=O)nc(C2CC2)n1 + C ⇌ CC=O + CSc1cc(C)nc(C2CC2)n1", "reaction_enthalpy_kcal_per_mol": 7.7}
{"reaction": "CSc1cc(C(C)=O)nc(C2CC2)n1 + ClCl ⇌ CSc1nc(C2CC2)nc(C(C)=O)c1Cl + Cl", "reaction_enthalpy_kcal_per_mol": -23.2}
{"reaction": "CSc1cc(C(C)=O)nc(C2CC2)n1 + [H][H] ⇌ CSc1cc(C(C)O)nc(C2CC2)n1", "reaction_enthalpy_kcal_per_mol": -15.5}
{"reaction": "CSc1cc(C(C)=O)nc(C2CC2)n1 + NO ⇌ CSc1cc(C(C)=NO)nc(C2CC2)n1 + O", "reaction_enthalpy_kcal_per_mol": -11.8}
{"reaction": "CSc1cc(C(C)=O)nc(C2CC2)n1 + OO ⇌ CC(=O)c1cc(S(C)=O)nc(C2CC2)n1 + O", "reaction_enthalpy_kcal_per_mol": -45.9}
{"reaction": "CSc1cc(C(C)=O)nc(C2CC2)n1 + [H][H] ⇌ CSc1cc(C(C)=O)nc(C(C)C)n1", "reaction_enthalpy_kcal_per_mol": -35.4}
{"reaction": "CSc1cc(C(C)=O)nc(C2CC2)n1 + [H][H] ⇌ CCCc1nc(SC)cc(C(C)=O)n1", "reaction_enthalpy_kcal_per_mol": -34.0}
{"reaction": "CSc1cc(C(C)=O)nc(C2CC2)n1 + O ⇌ CSc1cc(C(C)(O)O)nc(C2CC2)n1", "reaction_enthalpy_kcal_per_mol": -4.9}
{"reaction": "CSc1cc(C(F)(F)F)nc(CO)n1 + C ⇌ CSc1cc(C)nc(CO)n1 + FC(F)F", "reaction_enthalpy_kcal_per_mol": -0.4}
{"reaction": "CSc1cc(C(F)(F)F)nc(CO)n1 + ClCl ⇌ CSc1nc(CO)nc(C(F)(F)F)c1Cl + Cl", "reaction_enthalpy_kcal_per_mol": -23.8}
{"reaction": "CSc1cc(C(F)(F)F)nc(CO)n1 ⇌ CSc1cc(C(F)(F)F)nc(C=O)n1 + [H][H]", "reaction_enthalpy_kcal_per_mol": 22.5}
{"reaction": "CSc1cc(C(F)(F)F)nc(CO)n1 + ClCl ⇌ CSc1cc(C(F)(F)F)nc(C(O)Cl)n1 + Cl", "reaction_enthalpy_kcal_per_mol": -31.8}
{"reaction": "CSc1cc(C(F)(F)F)nc(CO)n1 + OO ⇌ CS(=O)c1cc(C(F)(F)F)nc(CO)n1 + O", "reaction_enthalpy_kcal_per_mol": -44.9}
{"reaction": "CSc1cc(C(F)(F)F)nc(CO)n1 + O[N+](=O)[O-] ⇌ CSc1nc(CO)nc(C(F)(F)F)c1[N+](=O)[O-] + O", "reaction_enthalpy_kcal_per_mol": -15.9}
{"reaction": "CSc1cc(C(F)(F)F)nc(CO)n1 + C ⇌ CO + CSc1cc(C(F)(F)F)nc(C)n1", "reaction_enthalpy_kcal_per_mol": 5.8}
{"reaction": "CSc1cc(C(F)(F)F)nc(CO)n1 + ClCl ⇌ OCc1nc(SCCl)cc(C(F)(F)F)n1 + Cl", "reaction_enthalpy_kcal_per_mol": -24.7}
{"reaction": "CSc1cc(Cc2ccccc2)nc(C=O)n1 + ClCl ⇌ CSc1cc(C(Cl)c2ccccc2)nc(C=O)n1 + Cl", "reaction_enthalpy_kcal_per_mol": -27.2}
{"reaction": "CSc1cc(Cc2ccccc2)nc(C=O)n1 + C ⇌ CSc1cc(C)nc(C=O)n1 + Cc1ccccc1", "reaction_enthalpy_kcal_per_mol": 2.2}
{"reaction": "CSc1cc(Cc2ccccc2)nc(C=O)n1 + C#N ⇌ CSc1cc(Cc2ccccc2)nc(C(O)C#N)n1", "reaction_enthalpy_kcal_per_mol": -17.1}
{"reaction": "CSc1cc(Cc2ccccc2)nc(C=O)n1 + OO ⇌ CS(=O)c1cc(Cc2ccccc2)nc(C=O)n1 + O", "reaction_enthalpy_kcal_per_mol": -46.3}
{"reaction": "CSc1cc(Cc2ccccc2)nc(C=O)n1 + O[N+](=O)[O-] ⇌ CSc1cc(Cc2cccc([N+](=O)[O-])c2)nc(C=O)n1 + O", "reaction_enthalpy_kcal_per_mol": -30.5}
{"reaction": "CSc1cc(Cc2ccccc2)nc(C=O)n1 + OO ⇌ CSc1cc(Cc2ccccc2)nc(C(=O)O)n1 + O", "reaction_enthalpy_kcal_per_mol": -87.3}
{"reaction": "CSc1cc(Cc2ccccc2)nc(C=O)n1 + CN ⇌ CN=Cc1nc(Cc2ccccc2)cc(SC)n1 + O", "reaction_enthalpy_kcal_per_mol": -6.6}
{"reaction": "CSc1cc(Cc2ccccc2)nc(C=O)n1 + CO ⇌ COC(O)c1nc(Cc2ccccc2)cc(SC)n1", "reaction_enthalpy_kcal_per_mol": -14.3}
{"reaction": "CSc1cc(N(C)C)nc(CO)n1 + ClCl ⇌ CSc1cc(N(C)C)nc(C(O)Cl)n1 + Cl", "reaction_enthalpy_kcal_per_mol": -32.7}
{"reaction": "CSc1cc(N(C)C)nc(CO)n1 + OO ⇌ CN(C)c1cc(S(C)=O)nc(CO)n1 + O", "reaction_enthalpy_kcal_per_mol": -48.7}
{"reaction": "CSc1cc(N(C)C)nc(CO)n1 + O[N+](=O)[O-] ⇌ CSc1nc(CO)nc(N(C)C)c1[N+](=O)[O-] + O", "reaction_enthalpy_kcal_per_mol": -21.7}
{"reaction": "CSc1cc(N(C)C)nc(CO)n1 + ClCl ⇌ CN(C)c1cc(SCCl)nc(CO)n1 + Cl", "reaction_enthalpy_kcal_per_mol": -25.9}
{"reaction": "CSc1cc(N(C)C)nc(CO)n1 ⇌ CSc1cc(N(C)C)nc(C=O)n1 + [H][H]", "reaction_enthalpy_kcal_per_mol": 21.8}
{"reaction": "CSc1cc(N(C)C)nc(CO)n1 + C ⇌ CO + CSc1cc(N(C)C)nc(C)n1", "reaction_enthalpy_kcal_per_mol": 6.9}
{"reaction": "CSc1cc(N(C)C)nc(CO)n1 + ClCl ⇌ CSc1nc(CO)nc(N(C)C)c1Cl + Cl", "reaction_enthalpy_kcal_per_mol": -22.9}